Reaction thermochemistry, computed (isolated molecules, 298.15 K, ±0.6 kcal/mol)

{"reaction": "BrCCC1C2CCCC12 = C=CC1C2CCCC12 + Br", "heat_of_reaction_kcal_per_mol": 17.5}
{"reaction": "CC(O)C1C2CCCC21 = C=CC1C2CCCC12 + O", "heat_of_reaction_kcal_per_mol": 12.2}